Distorted molecules: computed positions (Å) and forces (kcal/mol/Å, ±0.2); atoms in the order of the SMILES, hydrogens last

## C[C@@H](O)/C=C/C(=O)S(C)(=O)=O

Energy above the relaxed shape: 38.0 kcal/mol

21
positions, forces
C -2.047 -2.450 0.158 7.3 -34.7 8.4
C -0.574 -2.287 0.461 36.7 -37.2 -57.5
O 0.176 -3.112 -0.588 -63.1 17.5 18.2
C -0.134 -0.874 0.269 4.1 -6.2 -4.1
C 0.636 -0.468 -0.765 -63.8 114.5 138.9
C 1.004 0.966 -0.871 10.4 -9.5 -36.1
O 1.673 1.388 -1.799 -13.7 2.2 27.6
S 0.377 2.175 0.415 75.7 -58.7 129.0
C 1.099 3.677 -0.061 -19.0 -17.8 -104.5
O -1.053 2.202 0.424 -3.1 7.8 -8.6
O 1.109 1.762 1.774 -59.4 32.6 -114.0
H -2.236 -2.218 -0.864 -5.3 15.4 -14.2
H -2.423 -3.482 0.281 14.6 7.0 3.1
H -2.589 -1.867 0.863 -15.0 18.6 5.1
H -0.322 -2.718 1.424 1.5 7.2 6.5
H 1.072 -3.224 -0.342 27.7 0.1 15.8
H -0.515 -0.180 0.994 0.9 7.3 5.2
H 0.939 -1.053 -1.450 52.3 -92.3 -110.8
H 0.699 3.917 -1.124 9.1 -4.0 43.3
H 0.862 4.387 0.625 -25.2 45.5 45.6
H 2.147 3.654 -0.171 27.4 -15.3 2.9

## C[Si](C)(C)[C@@H](O)/C=C/C(=O)c1ccco1

Energy above the relaxed shape: 273.3 kcal/mol

31
positions, forces
C 3.002 0.103 -1.758 130.7 78.7 4.6
Si 2.235 -1.092 -0.923 -26.8 -152.8 68.5
C 3.025 -2.896 -1.546 -61.1 67.2 303.3
C 2.325 -0.914 1.059 16.9 147.0 -114.3
C 0.444 -1.343 -1.459 117.1 273.3 -160.4
O -0.121 -2.101 -0.744 -222.7 -216.5 132.3
C -0.213 0.374 -1.049 -38.8 -160.5 59.0
C -1.206 0.257 0.094 166.5 182.9 -219.8
C -1.604 1.766 -0.039 -106.6 -160.6 152.3
O -1.296 2.722 -0.566 90.1 126.3 -118.8
C -2.658 1.972 0.923 25.7 -169.9 40.3
C -3.220 2.960 1.421 -107.3 91.0 101.9
C -4.198 2.463 2.716 -7.6 329.4 -89.2
C -3.899 1.308 2.737 79.8 -278.0 -11.7
O -2.892 0.715 1.818 -65.7 96.4 6.5
H 3.108 0.029 -2.752 -9.3 -8.6 -88.2
H 2.733 1.068 -1.505 -16.2 49.5 9.4
H 4.142 0.080 -1.517 -39.9 -2.2 4.6
H 2.995 -3.149 -2.415 -14.0 -59.5 -235.0
H 2.259 -3.614 -0.875 48.2 33.4 -41.7
H 4.004 -3.017 -1.122 11.2 -4.4 4.9
H 1.832 0.086 1.333 20.7 -29.6 -8.6
H 3.221 -1.033 1.527 61.6 -2.3 21.8
H 1.731 -1.586 1.348 -110.5 -124.3 59.3
H 0.368 -1.314 -2.626 -2.9 -11.7 38.5
H -1.164 -2.262 -0.979 80.6 14.4 19.4
H 0.038 1.124 -1.783 -6.0 19.2 17.4
H -1.661 -0.531 0.488 -33.9 -66.7 41.5
H -3.041 3.922 1.023 -7.6 23.5 -0.9
H -4.860 3.290 3.188 27.5 -54.7 -14.4
H -4.402 0.592 3.315 0.5 -30.1 17.5

## CSCOC(=O)CN=[N+]=[N-]

Energy above the relaxed shape: 9.5 kcal/mol

17
positions, forces
C -2.725 0.517 -0.188 27.0 -32.8 6.0
S -2.183 1.082 1.395 -6.7 10.1 39.3
C -0.449 1.518 1.201 -37.2 -24.8 -22.7
O 0.399 0.390 1.226 5.3 2.0 5.6
C 0.691 -0.140 0.039 56.6 -51.1 55.7
O 0.324 0.175 -1.024 -26.9 24.2 -50.7
C 1.731 -1.279 0.304 -6.5 -5.0 -19.4
N 1.929 -2.107 -0.943 -24.6 -9.7 73.6
N 2.411 -1.516 -1.872 5.9 6.6 -8.7
N 2.861 -1.122 -2.818 17.6 19.2 -36.4
H -2.432 1.226 -0.909 -1.3 14.3 -25.5
H -2.269 -0.457 -0.385 0.1 5.4 -6.2
H -3.772 0.335 -0.125 -19.5 7.2 0.2
H -0.384 1.994 0.253 10.3 15.3 -15.0
H -0.205 2.136 2.013 8.8 17.1 21.7
H 2.679 -0.824 0.675 -14.1 -7.3 -7.9
H 1.341 -1.965 1.075 5.2 9.0 -9.8